Torsional profiles, calculated (isolated molecules, the rest relaxed at each angle, atoms numbered as in the SMILES, hydrogens last, machine-learned potential, ±0.1 kcal/mol)

COCC1C=CNC=C1

O2-C3-C4-C5 angle (degrees): torsional energy (kcal/mol)
- -150: 1.1
- -120: 3.0
- -90: 1.3
- -60: 0.0
- -30: 2.8
- 0: 5.9
- 30: 2.8
- 60: 0.0
- 90: 1.3
- 120: 3.0
- 150: 1.1
- 180: 0.1

CO/C=N/C(C)=O

C3-N4-C5-C6 angle (degrees): torsional energy (kcal/mol)
- -150: 0.0
- -120: 0.8
- -90: 2.1
- -60: 3.1
- -30: 4.1
- 0: 4.5
- 30: 4.1
- 60: 3.1
- 90: 2.1
- 120: 0.8
- 150: 0.0
- 180: 0.4